## Electron affinities of radicals (calculated, isolated molecules, 298.15 K, from a machine-learned potential, ±0.02 eV)

{"radical": "[NH]C(O)(Cc1ccc(F)cc1)C1CC1", "anion": "[NH-]C(O)(Cc1ccc(F)cc1)C1CC1", "electron_affinity_ev": 1.828}
{"radical": "NC([O])(Cc1ccc(F)cc1)C1CC1", "anion": "NC([O-])(Cc1ccc(F)cc1)C1CC1", "electron_affinity_ev": 2.575}
{"radical": "O=C[CH]C=NCF", "anion": "O=C[CH-]C=NCF", "electron_affinity_ev": 2.648}
{"radical": "[NH]c1ccccc1", "anion": "[NH-]c1ccccc1", "electron_affinity_ev": 1.608}
{"radical": "C=CCOC([CH]C(C)=O)C=C", "anion": "C=CCOC(C=C)[CH-]C(C)=O", "electron_affinity_ev": 2.254}
{"radical": "[CH2]C(=O)CC(C=C)OCC=C", "anion": "C=CCOC(C=C)CC([CH2-])=O", "electron_affinity_ev": 2.082}